Conformers (calculated, gas phase, atoms numbered as in the SMILES, hydrogens last, machine-learned potential, ±0.004 eV):

O=C(O)Nc1occc1N[C@H]1C[C@H]2CCCC[C@@H]2N1

conformer: shape, ΔE (eV)
- 1: O1-C2-O3-H20 1°; O1-C2-N4-C5 9°; C2-N4-C5-O6 -64°; C8-C9-N10-C11 -104°; C9-N10-C11-C12 178°; C12 on C13 equatorial; N19 on C18 equatorial; hydrogen bond N4-H···N19 2.03 Å, 0.000
- 2: O1-C2-O3-H20 170°; O1-C2-N4-C5 164°; C2-N4-C5-O6 -150°; C8-C9-N10-C11 -75°; C9-N10-C11-C12 -65°; C12 on C13 equatorial; N19 on C18 equatorial, 0.011
- 3: O1-C2-O3-H20 0°; O1-C2-N4-C5 -165°; C2-N4-C5-O6 -72°; C8-C9-N10-C11 -100°; C9-N10-C11-C12 170°; C12 on C13 equatorial; N19 on C18 equatorial; hydrogen bond N4-H···N19 2.01 Å, 0.012
- 4: O1-C2-O3-H20 0°; O1-C2-N4-C5 0°; C2-N4-C5-O6 -137°; C8-C9-N10-C11 20°; C9-N10-C11-C12 169°; C12 on C13 equatorial; N19 on C18 equatorial; hydrogen bond N10-H···O1 2.07 Å, 0.042

O=C(O)Nc1occc1N[C@H]1C[C@@H]2CCCC[C@H]2N1

- 1: O1-C2-O3-H20 0°; O1-C2-N4-C5 5°; C2-N4-C5-O6 123°; C8-C9-N10-C11 -47°; C9-N10-C11-C12 -175°; C12 on C13 equatorial; N19 on C18 equatorial, 0.000
- 2: O1-C2-O3-H20 1°; O1-C2-N4-C5 164°; C2-N4-C5-O6 77°; C8-C9-N10-C11 -177°; C9-N10-C11-C12 168°; C12 on C13 equatorial; N19 on C18 equatorial; hydrogen bond N4-H···N19 2.02 Å, 0.031
- 3: O1-C2-O3-H20 -1°; O1-C2-N4-C5 -2°; C2-N4-C5-O6 -133°; C8-C9-N10-C11 -101°; C9-N10-C11-C12 71°; C12 on C13 equatorial; N19 on C18 equatorial; hydrogen bond N10-H···O1 2.12 Å, 0.150
- 4: O1-C2-O3-H20 0°; O1-C2-N4-C5 4°; C2-N4-C5-O6 137°; C8-C9-N10-C11 -40°; C9-N10-C11-C12 -39°; C12 on C13 equatorial; N19 on C18 equatorial; hydrogen bond N10-H···O1 2.20 Å, 0.208

O=C(O)Nc1occc1N[C@H]1C[C@@H]2CCCC[C@@H]2N1

- 1: O1-C2-O3-H20 -166°; O1-C2-N4-C5 -160°; C2-N4-C5-O6 143°; C8-C9-N10-C11 -39°; C9-N10-C11-C12 175°; C12 on C13 equatorial; N19 on C18 axial, 0.000
- 2: O1-C2-O3-H20 -172°; O1-C2-N4-C5 -162°; C2-N4-C5-O6 -55°; C8-C9-N10-C11 -108°; C9-N10-C11-C12 170°; C12 on C13 equatorial; N19 on C18 axial; hydrogen bond N4-H···N19 1.97 Å, 0.028
- 3: O1-C2-O3-H20 0°; O1-C2-N4-C5 -6°; C2-N4-C5-O6 78°; C8-C9-N10-C11 -71°; C9-N10-C11-C12 -65°; C12 on C13 equatorial; N19 on C18 axial, 0.032
- 4: O1-C2-O3-H20 0°; O1-C2-N4-C5 5°; C2-N4-C5-O6 126°; C8-C9-N10-C11 -52°; C9-N10-C11-C12 -53°; C12 on C13 equatorial; N19 on C18 axial, 0.034
- 5: O1-C2-O3-H20 2°; O1-C2-N4-C5 -9°; C2-N4-C5-O6 -100°; C8-C9-N10-C11 -167°; C9-N10-C11-C12 64°; C12 on C13 equatorial; N19 on C18 axial, 0.073

NNc1nc2c(C(=O)O)c(C(=O)O)c(F)cc2[nH]1

- 1: H19-N1-N2-C3 -98°; N1-N2-C3-N4 161°; C5-C6-C7-O8 -179°; C6-C7-O9-H22 0°; C6-C10-C11-O12 -96°; hydrogen bond O9-H···N4 1.81 Å, 0.000
- 2: H19-N1-N2-C3 -143°; N1-N2-C3-N4 -161°; C5-C6-C7-O8 180°; C6-C7-O9-H22 0°; C6-C10-C11-O12 -96°; hydrogen bond O9-H···N4 1.81 Å, 0.001
- 3: H19-N1-N2-C3 31°; N1-N2-C3-N4 11°; C5-C6-C7-O8 -179°; C6-C7-O9-H22 0°; C6-C10-C11-O12 -96°; hydrogen bond O9-H···N4 1.81 Å, 0.088
- 4: H19-N1-N2-C3 -142°; N1-N2-C3-N4 -162°; C5-C6-C7-O8 161°; C6-C7-O9-H22 9°; C6-C10-C11-O12 -130°; hydrogen bond O9-H···N4 1.73 Å; hydrogen bond O13-H···O8 1.65 Å, 0.108